**Enthalpies of isomers (computed, isolated molecules, 298.15 K)**

C4H8BClO2 (±0.18 kcal/mol):

isomer,ΔH relative to the lowest isomer listed (kcal/mol)
OB(O)[C@@H]1C[C@H]1CCl,0.0
OB(O)[C@@H]1C[C@@H]1CCl,1.3

C9H7F3O2 (±0.6 kcal/mol):

isomer,ΔH relative to the lowest isomer listed (kcal/mol)
O=C(COC(F)(F)F)c1ccccc1,0.0
FC(F)(F)O/C=C\C=C\c1ccco1,30.8
FC(F)(F)OC=C=CCc1ccco1,54.4
FC(F)(F)OCC=C=Cc1ccco1,48.7

C8H8BrN (±0.2 kcal/mol):

isomer,ΔH relative to the lowest isomer listed (kcal/mol)
BrC/C=C/c1ccncc1,0.0
BrC/C=C\c1ccncc1,1.3

C11H16O4S (±0.3 kcal/mol):

isomer,ΔH relative to the lowest isomer listed (kcal/mol)
COc1ccc(C[C@@](O)(OC)[S@@](C)=O)cc1,1.3
COc1ccc(C[C@@](O)(OC)[S@](C)=O)cc1,0.0